# Reaction energies (calculated, isolated molecules, 298.15 K, ±0.7 kcal/mol)

reaction                                               ΔH (kcal/mol)  Gibbs energy of reaction (kcal/mol)
CC(=O)OCOCC(C)(C)C + ClCl → CC(=O)OCOCC(C)(C)CCl + Cl  -29.2          -28.3
CC(=O)OCOCC(C)(C)C + C → CC(C)(C)C + COCOC(C)=O        6.2            4.8